Conformers (computed, gas phase, atoms numbered as in the SMILES, hydrogens last, ±0.4 kJ/mol):

C[C@@H]1CC[C@@H](S(=O)(=O)c2ccncn2)[C@H](S)C1:

conformer: shape, energy above the lowest (kJ/mol)
1: C4-C5-S6-O7 -38°; C5-S6-C9-C10 -138°; C5-C15-S16-H31 81°; C1 on C2 equatorial; S6 on C5 equatorial; S16 on C15 equatorial, 0.0
2: C4-C5-S6-O7 54°; C5-S6-C9-C10 135°; C5-C15-S16-H31 56°; C1 on C2 equatorial; S6 on C5 equatorial; S16 on C15 equatorial, 5.7
3: C4-C5-S6-O7 -158°; C5-S6-C9-C10 129°; C5-C15-S16-H31 -171°; C1 on C2 equatorial; S6 on C5 equatorial; S16 on C15 equatorial, 10.8
4: C4-C5-S6-O7 -70°; C5-S6-C9-C10 95°; C5-C15-S16-H31 -87°; C1 on C2 equatorial; S6 on C5 equatorial; S16 on C15 equatorial, 19.0
5: C4-C5-S6-O7 48°; C5-S6-C9-C10 139°; C5-C15-S16-H31 58°, 20.5

C[C@@H]1CC[C@H](S(=O)(=O)c2ccncn2)[C@@H](S)C1:

1: C4-C5-S6-O7 -81°; C5-S6-C9-C10 136°; C5-C15-S16-H31 71°; C1 on C2 equatorial; S6 on C5 axial; S16 on C15 axial, 0.0
2: C4-C5-S6-O7 -92°; C5-S6-C9-C10 -122°; C5-C15-S16-H31 72°; C1 on C2 equatorial; S6 on C5 axial; S16 on C15 axial, 3.0
3: C4-C5-S6-O7 -161°; C5-S6-C9-C10 137°; C5-C15-S16-H31 -169°; C1 on C2 equatorial; S6 on C5 axial; S16 on C15 axial, 9.1
4: C4-C5-S6-O7 35°; C5-S6-C9-C10 -106°; C5-C15-S16-H31 -69°; C1 on C2 equatorial; S6 on C5 axial; S16 on C15 axial, 13.2
5: C4-C5-S6-O7 62°; C5-S6-C9-C10 147°; C5-C15-S16-H31 -60°, 13.5

CCc1cocc1Br:

1: C1-C2-C3-C4 104°, 0.0
2: C1-C2-C3-C4 0°, 0.0

CP(C)/C=C/[C@@H](O)Cl:

1: C1-P2-C4-C5 126°; C4-C5-C6-O7 0°; C5-C6-O7-H18 -179°, 0.0
2: C1-P2-C4-C5 -130°; C4-C5-C6-O7 -127°; C5-C6-O7-H18 53°, 2.5
3: C1-P2-C4-C5 74°; C4-C5-C6-O7 125°; C5-C6-O7-H18 177°, 6.8
4: C1-P2-C4-C5 -52°; C4-C5-C6-O7 129°; C5-C6-O7-H18 178°, 11.7

CP(C)/C=C\[C@@H](O)Cl:

1: C1-P2-C4-C5 141°; C4-C5-C6-O7 -30°; C5-C6-O7-H18 45°, 0.0
2: C1-P2-C4-C5 -152°; C4-C5-C6-O7 146°; C5-C6-O7-H18 -178°, 1.2
3: C1-P2-C4-C5 114°; C4-C5-C6-O7 140°; C5-C6-O7-H18 -179°, 1.3
4: C1-P2-C4-C5 -137°; C4-C5-C6-O7 123°; C5-C6-O7-H18 -61°, 15.7

O=CC1(C=O)CC[C@@H]1[N+](=O)[O-]:

1: O1-C2-C3-C4 26°; C2-C3-C4-O5 159°; C7-C8-N9-O10 39°, 0.0
2: O1-C2-C3-C4 -42°; C2-C3-C4-O5 -157°; C7-C8-N9-O10 28°, 2.6
3: O1-C2-C3-C4 113°; C2-C3-C4-O5 109°; C7-C8-N9-O10 -55°, 3.5